Computed geometry (isolated molecules, Å, at the energy minimum)

C[P@@](CC(=O)O)[C@@H]1C[C@H]2[C@@H]1C[C@@H](N)N[C@@H]2Br, C10H18BrN2O2P

34
C10H18BrN2O2P
H -0.119 3.165 1.847
H 2.862 -1.003 -1.457
H -2.262 3.226 -0.117
C -0.117 -0.016 2.103
H 2.304 -0.691 -3.111
C 2.143 -0.449 -2.062
C -0.671 -1.065 1.109
C 0.487 -2.705 -1.738
H 1.408 -1.385 0.550
H -0.799 -2.082 1.473
H -1.592 -0.724 0.637
C 0.437 -3.109 -3.177
H -0.368 -3.114 -1.202
O -0.805 -3.459 -3.568
P 0.412 -0.849 -1.603
H -1.770 0.317 3.485
Br 0.083 1.766 4.347
C -1.066 0.867 2.870
H -0.924 1.281 -0.394
C -0.149 1.721 0.238
C 0.663 0.624 0.931
H -2.368 2.385 2.573
H 1.417 -3.069 -1.302
H 2.307 0.620 -1.924
N -1.709 1.808 2.070
H 0.497 2.314 -0.413
H 1.666 0.976 1.169
H -0.745 -3.651 -4.513
H -1.166 4.385 0.234
C -0.855 2.637 1.228
O 1.375 -3.096 -3.933
C 0.568 -0.763 0.225
N -1.716 3.636 0.631
H 0.571 -0.499 2.792

Rotational constants (GHz): 0.841, 0.142, 0.135

C[P@@](CC(=O)O)[C@@H]1SCC[C@@H]2CC[C@@H]21, C10H17O2PS

31
C10H17O2PS
H 1.366 0.528 -1.254
H 3.756 0.930 1.446
H -0.975 0.576 -2.606
H 1.124 -2.968 2.263
O -4.477 0.958 -1.805
H -2.682 -0.910 -1.419
C -1.182 1.410 -1.933
C 1.234 0.229 -0.211
H 1.459 2.414 0.344
H 1.156 -2.919 0.500
C -4.144 0.467 -0.756
H -2.076 1.925 -2.281
C 2.529 -0.517 0.219
H 3.628 1.319 -0.283
P -1.473 0.851 -0.208
O -4.869 0.607 0.372
H 2.306 -0.782 2.353
H -0.348 2.110 -1.957
H -5.623 1.163 0.139
C 2.385 -1.400 1.456
H 1.277 1.286 1.700
H -2.995 -0.959 0.340
C -0.132 -0.429 -0.090
S -0.356 -1.329 1.467
C 3.115 0.873 0.568
H 3.291 -2.001 1.562
C 1.667 1.404 0.690
H -0.257 -1.147 -0.909
C 1.164 -2.303 1.402
C -2.890 -0.315 -0.530
H 3.021 -1.074 -0.579

Rotational constants (GHz): 1.138, 0.305, 0.263

C[P@@](CC(=O)O)[C@@H]1SCC[C@@H]2CC[C@H]21, C10H17O2PS

31
C10H17O2PS
C 2.337 -0.067 1.459
H -2.530 1.070 -1.966
C 0.540 -0.273 -0.718
P 2.244 0.365 -0.354
C -1.092 0.221 1.446
H 0.574 -1.347 -0.517
O 1.507 -2.308 1.677
H 1.564 2.554 -1.111
H -0.793 1.006 2.139
H -3.296 -0.365 1.444
H 2.852 2.662 0.092
C -2.554 0.232 0.919
H -2.917 1.255 0.809
C -2.450 -0.009 -1.814
H 1.179 2.375 0.614
C -1.989 -0.307 -0.410
H 1.452 0.291 1.979
H 3.682 -2.926 1.815
S 0.303 -0.017 -2.516
H 3.227 0.423 1.851
C 2.441 -1.546 1.647
H -1.410 -1.690 -2.677
C -0.655 0.349 -0.034
H -1.866 -1.390 -0.296
H -0.715 1.404 -0.318
H -3.422 -0.456 -2.037
H -0.826 -0.753 1.854
O 3.718 -1.963 1.748
C 1.917 2.161 -0.158
H -1.617 -0.350 -3.802
C -1.407 -0.602 -2.763

Rotational constants (GHz): 0.788, 0.389, 0.339